**Calculated conformers (isolated molecules, atoms numbered as in the SMILES, hydrogens last, ±0.1 kcal/mol)**

OB(O)C/N=C/c1ccco1

conformer: shape | ΔE (kcal/mol)
1: H12-O1-B2-O3 180°; O1-B2-O3-H13 -1°; O1-B2-C4-N5 -11°; B2-C4-N5-C6 -129°; N5-C6-C7-C8 2°; hydrogen bond O1-H···N5 2.22 Å | 0.00
2: H12-O1-B2-O3 -179°; O1-B2-O3-H13 -179°; O1-B2-C4-N5 11°; B2-C4-N5-C6 130°; N5-C6-C7-C8 -179°; hydrogen bond O1-H···N5 2.20 Å | 2.78

COB(O)c1n[nH]cc1CNC(=O)c1ccnnc1

1: C1-O2-B3-O4 -1°; O2-B3-O4-H23 -178°; O2-B3-C5-N6 172°; C8-C9-C10-N11 -126°; C9-C10-N11-C12 97°; hydrogen bond N11-H···O2 2.03 Å | 0.00
2: C1-O2-B3-O4 1°; O2-B3-O4-H23 179°; O2-B3-C5-N6 -173°; C8-C9-C10-N11 125°; C9-C10-N11-C12 -92°; hydrogen bond N11-H···O2 2.04 Å | 0.05
3: C1-O2-B3-O4 -178°; O2-B3-O4-H23 2°; O2-B3-C5-N6 17°; C8-C9-C10-N11 107°; C9-C10-N11-C12 -81°; hydrogen bond N11-H···O4 2.17 Å | 3.64
4: C1-O2-B3-O4 -177°; O2-B3-O4-H23 3°; O2-B3-C5-N6 22°; C8-C9-C10-N11 106°; C9-C10-N11-C12 -82°; hydrogen bond N11-H···O4 2.16 Å | 4.17
5: C1-O2-B3-O4 -2°; O2-B3-O4-H23 -3°; O2-B3-C5-N6 -15°; C8-C9-C10-N11 -112°; C9-C10-N11-C12 90°; hydrogen bond N11-H···O4 2.19 Å | 7.78

O=S(=O)([C@H]1CC[C@H]2CC[C@H]2C1)[C@H]1CCCCN1

1: O1-S2-C4-C5 60°; O1-S2-C12-C13 -68° | 0.00
2: O1-S2-C4-C5 -78°; O1-S2-C12-C13 57° | 0.54
3: O1-S2-C4-C5 -66°; O1-S2-C12-C13 -23° | 1.12
4: O1-S2-C4-C5 178°; O1-S2-C12-C13 -79° | 1.79
5: O1-S2-C4-C5 65°; O1-S2-C12-C13 -62° | 2.58